## Calculated electron affinities of radicals (gas phase, 298.15 K, from a machine-learned potential, ±0.5 kcal/mol)

radical: anion, electron affinity (kcal/mol)
N#C[CH]NC(=O)NCC(F)(F)F: N#C[CH-]NC(=O)NCC(F)(F)F, 50.0
N#CC[N]C(=O)NCC(F)(F)F: N#CC[N-]C(=O)NCC(F)(F)F, 79.6
N#CCNC(=O)[N]CC(F)(F)F: N#CCNC(=O)[N-]CC(F)(F)F, 79.4
[CH2]C(=O)COCBr: [CH2-]C(=O)COCBr, 55.3
CC(=O)[CH]OCBr: CC(=O)[CH-]OCBr, 47.4
C[C](CCC(F)(F)F)C(=O)O: C[C-](CCC(F)(F)F)C(=O)O, 43.0
CC(CCC(F)(F)F)C([O])=O: CC(CCC(F)(F)F)C(=O)[O-], 86.6
[NH]N1CCN(C(F)(F)F)CC1: [NH-]N1CCN(C(F)(F)F)CC1, 12.4
NCCC#C[CH]C(N)=O: NCCC#C[CH-]C(N)=O, 42.3
[NH]C(=O)CC#CCCN: [NH-]C(=O)CC#CCCN, 67.0
[CH2]S(=O)C(O)(O)COC(F)(F)F: [CH2-]S(=O)C(O)(O)COC(F)(F)F, 57.3
COC1([O])Cc2c(OC(F)(F)F)cnc(C)c2C1CCO: COC1([O-])Cc2c(OC(F)(F)F)cnc(C)c2C1CCO, 81.6
N#C[CH]C(=O)NCCl: N#C[CH-]C(=O)NCCl, 70.9
N#CCC(=O)[N]CCl: N#CCC(=O)[N-]CCl, 89.3
[O]B(O)C(=Cc1cccs1)C1CC1: [O-]B(O)C(=Cc1cccs1)C1CC1, 75.6